Calculated conformers (gas phase, atoms numbered as in the SMILES, hydrogens last, ±0.4 kJ/mol)

CP(C)C1(NS(=O)(=O)c2ccnnn2)CCCCC1

conformer,shape,energy above the lowest (kJ/mol)
1,C1-P2-C4-N5 45°; P2-C4-N5-S6 117°; C4-N5-S6-O7 -178°; N5-S6-C9-C10 -142°; P2 on C4 axial; N5 on C4 equatorial,0.00
2,C1-P2-C4-N5 58°; P2-C4-N5-S6 -120°; C4-N5-S6-O7 30°; N5-S6-C9-C10 -137°; P2 on C4 axial; N5 on C4 equatorial,4.59
3,C1-P2-C4-N5 -76°; P2-C4-N5-S6 100°; C4-N5-S6-O7 -13°; N5-S6-C9-C10 -142°; P2 on C4 equatorial; N5 on C4 axial,6.44
4,C1-P2-C4-N5 175°; P2-C4-N5-S6 82°; C4-N5-S6-O7 -169°; N5-S6-C9-C10 -94°; P2 on C4 equatorial; N5 on C4 axial,12.26
5,C1-P2-C4-N5 -58°; P2-C4-N5-S6 155°; C4-N5-S6-O7 59°; N5-S6-C9-C10 143°; P2 on C4 axial; N5 on C4 equatorial; hydrogen bond N5-H···N14 2.22 Å,14.42

Nc1ccc(/C=C/OCCF)cc1

conformer,shape,energy above the lowest (kJ/mol)
1,H14-N1-C2-C3 27°; C4-C5-C6-C7 151°; C6-C7-O8-C9 -4°; C7-O8-C9-C10 -178°; O8-C9-C10-F11 70°,0.00
2,H14-N1-C2-C3 157°; C4-C5-C6-C7 -23°; C6-C7-O8-C9 -3°; C7-O8-C9-C10 -78°; O8-C9-C10-F11 -70°,5.33
3,H14-N1-C2-C3 28°; C4-C5-C6-C7 -157°; C6-C7-O8-C9 -177°; C7-O8-C9-C10 -84°; O8-C9-C10-F11 71°,5.98
4,H14-N1-C2-C3 156°; C4-C5-C6-C7 22°; C6-C7-O8-C9 -157°; C7-O8-C9-C10 -179°; O8-C9-C10-F11 -72°,7.75
5,H14-N1-C2-C3 -156°; C4-C5-C6-C7 -156°; C6-C7-O8-C9 -146°; C7-O8-C9-C10 74°; O8-C9-C10-F11 67°,7.89

CSc1cccc(C(=O)OCS)c1

conformer,shape,energy above the lowest (kJ/mol)
1,C1-S2-C3-C4 -178°; C6-C7-C8-O9 3°; C7-C8-O10-C11 -179°; C8-O10-C11-S12 78°; O10-C11-S12-H22 -78°,0.00
2,C1-S2-C3-C4 -1°; C6-C7-C8-O9 2°; C7-C8-O10-C11 -178°; C8-O10-C11-S12 77°; O10-C11-S12-H22 -79°,1.30
3,C1-S2-C3-C4 1°; C6-C7-C8-O9 177°; C7-C8-O10-C11 180°; C8-O10-C11-S12 -78°; O10-C11-S12-H22 78°,1.58

C#CC[C@H](C)CSC

conformer,shape,energy above the lowest (kJ/mol)
1,C2-C3-C4-C5 62°; C3-C4-C6-S7 -61°; C4-C6-S7-C8 -70°,0.00
2,C2-C3-C4-C5 -64°; C3-C4-C6-S7 -63°; C4-C6-S7-C8 -68°,0.65
3,C2-C3-C4-C5 -173°; C3-C4-C6-S7 -169°; C4-C6-S7-C8 75°,0.93
4,C2-C3-C4-C5 61°; C3-C4-C6-S7 -62°; C4-C6-S7-C8 100°,1.05
5,C2-C3-C4-C5 63°; C3-C4-C6-S7 -172°; C4-C6-S7-C8 71°,2.42

NCC/C=N\C[N+](=O)[O-]

conformer,shape,energy above the lowest (kJ/mol)
1,H10-N1-C2-C3 169°; N1-C2-C3-C4 68°; C2-C3-C4-N5 -94°; C4-N5-C6-N7 133°; N5-C6-N7-O8 -49°,0.00
2,H10-N1-C2-C3 -161°; N1-C2-C3-C4 73°; C2-C3-C4-N5 -103°; C4-N5-C6-N7 -83°; N5-C6-N7-O8 -153°,7.64
3,H10-N1-C2-C3 70°; N1-C2-C3-C4 177°; C2-C3-C4-N5 125°; C4-N5-C6-N7 -82°; N5-C6-N7-O8 -150°,8.45
4,H10-N1-C2-C3 -158°; N1-C2-C3-C4 69°; C2-C3-C4-N5 -101°; C4-N5-C6-N7 -173°; N5-C6-N7-O8 -94°,9.52

18
NCC/C=N\C[N+](=O)[O-] conformer 1, 0.00 kJ/mol
N 0.8530 0.9728 -1.1709
C -0.5504 1.3591 -1.2651
C -1.4323 0.2714 -0.6493
C -1.2271 0.2046 0.8380
N -0.4491 -0.5351 1.5212
C 0.3731 -1.5046 0.8529
N 1.7637 -1.3815 1.4108
O 2.2371 -0.2585 1.4682
O 2.3364 -2.4109 1.7242
H 1.4282 1.5918 -1.7245
H 1.1920 1.0351 -0.2171
H -0.7791 2.3214 -0.7917
H -0.8065 1.4499 -2.3198
H -1.2160 -0.6768 -1.1374
H -2.4800 0.5127 -0.8318
H -1.8012 0.9238 1.4200
H 0.5072 -1.3627 -0.2195
H 0.0510 -2.5127 1.0917

18
NCC/C=N\C[N+](=O)[O-] conformer 2, 7.64 kJ/mol
N -0.6304 -1.9600 0.4509
C -1.4667 -0.8884 0.9919
C -0.7879 0.4608 0.7609
C -0.8586 0.8454 -0.6880
N 0.0305 0.8103 -1.5981
C 1.3366 0.3256 -1.2551
N 2.1994 1.3946 -0.6199
O 3.4030 1.2626 -0.7717
O 1.6587 2.2736 0.0259
H -1.1736 -2.7994 0.3059
H 0.0951 -2.2006 1.1140
H -2.4240 -0.9072 0.4694
H -1.6808 -1.0046 2.0578
H 0.2348 0.4307 1.1315
H -1.3087 1.2324 1.3305
H -1.8393 1.1868 -1.0181
H 1.3325 -0.4984 -0.5414
H 1.8792 0.0357 -2.1464

18
NCC/C=N\C[N+](=O)[O-] conformer 3, 8.45 kJ/mol
N 1.2443 1.6084 -1.9882
C 1.2990 0.3899 -1.1857
C -0.1170 -0.1383 -0.9743
C -0.0881 -1.4334 -0.2244
N -0.6718 -1.7815 0.8543
C -1.5338 -0.8390 1.5073
N -0.7631 0.1495 2.3584
O -1.3513 0.5801 3.3354
O 0.3522 0.4798 1.9971
H 0.8431 2.3612 -1.4434
H 2.1780 1.9055 -2.2369
H 1.8764 -0.3520 -1.7389
H 1.7768 0.5214 -0.2110
H -0.7107 0.6195 -0.4660
H -0.5612 -0.3123 -1.9573
H 0.5403 -2.2035 -0.6710
H -2.1887 -1.3433 2.2070
H -2.1245 -0.2121 0.8376

18
NCC/C=N\C[N+](=O)[O-] conformer 4, 9.52 kJ/mol
N 1.7197 1.0049 -0.2815
C 0.7228 1.9329 0.2485
C -0.6694 1.3055 0.1659
C -0.7942 0.1600 1.1284
N -0.7189 -1.0881 0.9036
C -0.4823 -1.5216 -0.4455
N -0.6143 -3.0147 -0.4513
O 0.4061 -3.6677 -0.3114
O -1.7397 -3.4686 -0.5815
H 2.6409 1.2246 0.0695
H 1.7691 1.0791 -1.2889
H 0.9636 2.1334 1.2929
H 0.7099 2.8969 -0.2679
H -0.8600 0.9898 -0.8605
H -1.4170 2.0578 0.4234
H -0.9441 0.4365 2.1706
H -1.2254 -1.1642 -1.1557
H 0.5334 -1.2965 -0.7585

CC(=O)NCC(=S)OCC(F)F

conformer,shape,energy above the lowest (kJ/mol)
1,C1-C2-N4-C5 -177°; C2-N4-C5-C6 163°; N4-C5-C6-S7 1°; C5-C6-O8-C9 -178°; C6-O8-C9-C10 178°,0.00
2,C1-C2-N4-C5 -167°; C2-N4-C5-C6 80°; N4-C5-C6-S7 8°; C5-C6-O8-C9 -179°; C6-O8-C9-C10 -86°,0.91
3,C1-C2-N4-C5 179°; C2-N4-C5-C6 178°; N4-C5-C6-S7 0°; C5-C6-O8-C9 -178°; C6-O8-C9-C10 -85°,1.51
4,C1-C2-N4-C5 171°; C2-N4-C5-C6 -54°; N4-C5-C6-S7 151°; C5-C6-O8-C9 168°; C6-O8-C9-C10 -90°,2.30
5,C1-C2-N4-C5 167°; C2-N4-C5-C6 -63°; N4-C5-C6-S7 162°; C5-C6-O8-C9 177°; C6-O8-C9-C10 -178°,6.65